Computed bond lengths and angles (isolated molecules, atoms numbered as in the SMILES, hydrogens last):

C#CCC[C@H](Cl)c1ccc(N)cc1:

| bond | length (Å) |
| --- | --- |
| C1#C2 | 1.206 |
| C2-C3 | 1.462 |
| C3-C4 | 1.532 |
| C4-C5 | 1.522 |
| C5-Cl6 | 1.806 |
| C5-C7 | 1.499 |
| C7:C8 | 1.391 |
| C8:C9 | 1.389 |
| C9:C10 | 1.394 |
| C10-N11 | 1.396 |
| C10:C12 | 1.399 |
| C12:C13 | 1.385 |
| C13:C7 | 1.395 |
| C1-H14 | 1.061 |
| C3-H15 | 1.090 |
| C3-H16 | 1.091 |
| C4-H17 | 1.091 |
| C4-H18 | 1.090 |
| C5-H19 | 1.087 |
| C8-H20 | 1.082 |
| C9-H21 | 1.082 |
| N11-H22 | 1.006 |
| N11-H23 | 1.006 |
| C12-H24 | 1.083 |
| C13-H25 | 1.082 |

| angle | value (degrees) |
| --- | --- |
| C1-C2-C3 | 178.4 |
| C2-C3-C4 | 112.6 |
| C3-C4-C5 | 111.9 |
| C4-C5-Cl6 | 108.0 |
| C4-C5-C7 | 113.4 |
| Cl6-C5-C7 | 110.8 |
| C5-C7-C8 | 120.0 |
| C5-C7-C13 | 121.6 |
| C8-C7-C13 | 118.3 |
| C7-C8-C9 | 121.1 |
| C8-C9-C10 | 120.4 |
| C9-C10-N11 | 120.8 |
| C9-C10-C12 | 118.7 |
| N11-C10-C12 | 120.5 |

COc1ccc(CC(=S)OC[S@](C)=O)cc1:

| bond | length (Å) |
| --- | --- |
| C1-O2 | 1.415 |
| O2-C3 | 1.358 |
| C3:C4 | 1.397 |
| C4:C5 | 1.384 |
| C5:C6 | 1.397 |
| C6-C7 | 1.512 |
| C7-C8 | 1.506 |
| C8=S9 | 1.629 |
| C8-O10 | 1.341 |
| O10-C11 | 1.415 |
| C11-S12 | 1.818 |
| S12-C13 | 1.793 |
| S12=O14 | 1.480 |
| C6:C15 | 1.389 |
| C15:C16 | 1.394 |
| C16:C3 | 1.392 |
| C1-H17 | 1.091 |
| C1-H18 | 1.085 |
| C1-H19 | 1.091 |
| C4-H20 | 1.080 |
| C5-H21 | 1.082 |
| C7-H22 | 1.086 |
| C7-H23 | 1.090 |
| C11-H24 | 1.090 |
| C11-H25 | 1.087 |
| C13-H26 | 1.089 |
| C13-H27 | 1.087 |
| C13-H28 | 1.089 |
| C15-H29 | 1.081 |
| C16-H30 | 1.078 |

| angle | value (degrees) |
| --- | --- |
| C1-O2-C3 | 116.8 |
| O2-C3-C4 | 115.8 |
| O2-C3-C16 | 124.4 |
| C4-C3-C16 | 119.8 |
| C3-C4-C5 | 120.0 |
| C4-C5-C6 | 120.9 |
| C5-C6-C7 | 120.3 |
| C5-C6-C15 | 118.6 |
| C7-C6-C15 | 121.0 |
| C6-C7-C8 | 108.5 |
| C7-C8-S9 | 124.8 |
| C7-C8-O10 | 108.5 |
| S9-C8-O10 | 126.6 |
| C8-O10-C11 | 120.5 |

N#Cc1cc(OC(F)(F)F)nc(S[C@H](O)Cn2nc3c(n2)CC3)c1:

| bond | length (Å) |
| --- | --- |
| N1#C2 | 1.157 |
| C2-C3 | 1.436 |
| C3:C4 | 1.392 |
| C4:C5 | 1.386 |
| C5-O6 | 1.375 |
| O6-C7 | 1.361 |
| C7-F8 | 1.329 |
| C7-F9 | 1.325 |
| C7-F10 | 1.319 |
| C5:N11 | 1.315 |
| N11:C12 | 1.338 |
| C12-S13 | 1.749 |
| S13-C14 | 1.843 |
| C14-O15 | 1.392 |
| C14-C16 | 1.524 |
| C16-N17 | 1.444 |
| N17:N18 | 1.352 |
| N18:C19 | 1.331 |
| C19:C20 | 1.369 |
| C20:N21 | 1.331 |
| C20-C22 | 1.520 |
| C22-C23 | 1.594 |
| C12:C24 | 1.395 |
| C24:C3 | 1.390 |
| N21:N17 | 1.345 |
| C23-C19 | 1.520 |
| C4-H25 | 1.078 |
| C14-H26 | 1.087 |
| O15-H27 | 0.971 |
| C16-H28 | 1.084 |
| C16-H29 | 1.090 |
| C22-H30 | 1.087 |
| C22-H31 | 1.087 |
| C23-H32 | 1.087 |
| C23-H33 | 1.087 |
| C24-H34 | 1.079 |

| angle | value (degrees) |
| --- | --- |
| N1-C2-C3 | 179.9 |
| C2-C3-C4 | 119.8 |
| C2-C3-C24 | 119.8 |
| C4-C3-C24 | 120.4 |
| C3-C4-C5 | 115.9 |
| C4-C5-O6 | 115.1 |
| C4-C5-N11 | 125.6 |
| O6-C5-N11 | 119.3 |
| C5-O6-C7 | 120.2 |
| O6-C7-F8 | 112.5 |
| O6-C7-F9 | 112.7 |
| O6-C7-F10 | 106.4 |
| F8-C7-F9 | 108.3 |
| F8-C7-F10 | 108.2 |

N#Cc1ccncc1CN:

| bond | length (Å) |
| --- | --- |
| N1#C2 | 1.158 |
| C2-C3 | 1.436 |
| C3:C4 | 1.391 |
| C4:C5 | 1.389 |
| C5:N6 | 1.334 |
| N6:C7 | 1.335 |
| C7:C8 | 1.393 |
| C8-C9 | 1.509 |
| C9-N10 | 1.458 |
| C8:C3 | 1.399 |
| C4-H11 | 1.080 |
| C5-H12 | 1.082 |
| C7-H13 | 1.084 |
| C9-H14 | 1.090 |
| C9-H15 | 1.090 |
| N10-H16 | 1.011 |
| N10-H17 | 1.011 |

| angle | value (degrees) |
| --- | --- |
| N1-C2-C3 | 178.5 |
| C2-C3-C4 | 120.3 |
| C2-C3-C8 | 119.8 |
| C4-C3-C8 | 119.9 |
| C3-C4-C5 | 118.1 |
| C4-C5-N6 | 123.4 |
| C5-N6-C7 | 117.3 |
| N6-C7-C8 | 124.8 |
| C7-C8-C9 | 121.4 |
| C7-C8-C3 | 116.4 |
| C9-C8-C3 | 122.2 |
| C8-C9-N10 | 115.6 |

C=CCCOC(=O)Cc1ccc(F)cc1:

| bond | length (Å) |
| --- | --- |
| C1=C2 | 1.331 |
| C2-C3 | 1.497 |
| C3-C4 | 1.520 |
| C4-O5 | 1.438 |
| O5-C6 | 1.341 |
| C6=O7 | 1.205 |
| C6-C8 | 1.509 |
| C8-C9 | 1.510 |
| C9:C10 | 1.395 |
| C10:C11 | 1.390 |
| C11:C12 | 1.384 |
| C12-F13 | 1.344 |
| C12:C14 | 1.382 |
| C14:C15 | 1.391 |
| C15:C9 | 1.392 |
| C1-H16 | 1.080 |
| C1-H17 | 1.083 |
| C2-H18 | 1.086 |
| C3-H19 | 1.090 |
| C3-H20 | 1.093 |
| C4-H21 | 1.088 |
| C4-H22 | 1.087 |
| C8-H23 | 1.088 |
| C8-H24 | 1.087 |
| C10-H25 | 1.082 |
| C11-H26 | 1.080 |
| C14-H27 | 1.080 |
| C15-H28 | 1.081 |

| angle | value (degrees) |
| --- | --- |
| C1-C2-C3 | 124.1 |
| C2-C3-C4 | 112.6 |
| C3-C4-O5 | 111.2 |
| C4-O5-C6 | 115.5 |
| O5-C6-O7 | 124.3 |
| O5-C6-C8 | 111.0 |
| O7-C6-C8 | 124.6 |
| C6-C8-C9 | 108.9 |
| C8-C9-C10 | 120.0 |
| C8-C9-C15 | 120.9 |
| C10-C9-C15 | 119.0 |
| C9-C10-C11 | 120.9 |
| C10-C11-C12 | 118.4 |
| C11-C12-F13 | 118.8 |